Weakest bonds of unstable molecules, computed (gas phase, 298.15 K, machine-learned potential, ±0.5 kcal/mol):

{"molecule": "CC(C)(C)C1CCCC1OO", "weakest_bond": "O-O", "bond_dissociation_enthalpy_kcal_per_mol": 43.7}
{"molecule": "COOC(=O)Cc1ccc(C)cc1", "weakest_bond": "O-O", "bond_dissociation_enthalpy_kcal_per_mol": 36.7}
{"molecule": "CC(F)OO", "weakest_bond": "O-O", "bond_dissociation_enthalpy_kcal_per_mol": 44.1}
{"molecule": "O=C(O)CCCOO", "weakest_bond": "O-O", "bond_dissociation_enthalpy_kcal_per_mol": 44.0}
{"molecule": "OOCCCCl", "weakest_bond": "O-O", "bond_dissociation_enthalpy_kcal_per_mol": 44.4}
{"molecule": "O=[N+]([O-])NCCC(F)(F)F", "weakest_bond": "N-N", "bond_dissociation_enthalpy_kcal_per_mol": 49.9}